Conformers of C=C[C@@H](S)O/C=C/CF, computed (isolated molecules, atoms numbered as in the SMILES, hydrogens last, machine-learned potential, ±0.004 eV):

conformer: shape, ΔE (eV)
1: C1-C2-C3-S4 -119°; C2-C3-S4-H14 -169°; C2-C3-O5-C6 163°; C3-O5-C6-C7 -6°; C6-C7-C8-F9 -113°, 0.000
2: C1-C2-C3-S4 110°; C2-C3-S4-H14 40°; C2-C3-O5-C6 163°; C3-O5-C6-C7 3°; C6-C7-C8-F9 113°, 0.012
3: C1-C2-C3-S4 -111°; C2-C3-S4-H14 -164°; C2-C3-O5-C6 82°; C3-O5-C6-C7 -7°; C6-C7-C8-F9 113°, 0.041
4: C1-C2-C3-S4 112°; C2-C3-S4-H14 53°; C2-C3-O5-C6 170°; C3-O5-C6-C7 -173°; C6-C7-C8-F9 -112°, 0.046
5: C1-C2-C3-S4 17°; C2-C3-S4-H14 55°; C2-C3-O5-C6 165°; C3-O5-C6-C7 -176°; C6-C7-C8-F9 -111°, 0.048